Relaxed molecules: calculated positions (pm); atoms in the order of the SMILES, hydrogens last

| atom | x (pm) | y (pm) | z (pm) |
| --- | --- | --- | --- |
| N1 | -387.6 | 88.6 | 161.2 |
| C2 | -285.0 | 58.1 | 79.7 |
| O3 | -295.2 | 37.5 | -40.0 |
| C4 | -149.2 | 51.9 | 150.2 |
| O5 | -161.7 | 60.7 | 289.3 |
| C6 | -57.6 | 164.0 | 100.1 |
| O7 | -17.0 | 243.9 | 182.0 |
| C8 | -17.1 | 166.5 | -44.8 |
| C9 | 69.8 | 46.9 | -76.0 |
| C10 | 203.8 | 45.2 | -37.6 |
| C11 | 284.0 | -65.3 | -62.4 |
| C12 | 231.6 | -177.8 | -126.5 |
| N13 | 310.2 | -291.4 | -146.2 |
| C14 | 97.3 | -176.6 | -164.6 |
| C15 | 17.7 | -65.7 | -139.5 |
| H16 | -370.8 | 93.8 | 260.0 |
| H17 | -480.6 | 87.6 | 123.8 |
| H18 | -104.3 | -43.4 | 120.9 |
| H19 | -109.0 | 138.4 | 314.1 |
| H20 | -107.0 | 163.2 | -106.2 |
| H21 | 36.4 | 259.7 | -61.9 |
| H22 | 246.2 | 131.5 | 12.2 |
| H23 | 387.8 | -64.7 | -31.9 |
| H24 | 409.0 | -273.1 | -151.4 |
| H25 | 279.9 | -349.9 | -222.3 |
| H26 | 55.1 | -263.2 | -213.9 |
| H27 | -86.7 | -66.4 | -168.2 |

Bonds of each atom but hydrogen, with their lengths:
N1: C2 134.5, H16 100.4, H17 100.2
C2: N1 134.5, O3 121.9, C4 153.1
O3: C2 121.9
C4: C2 153.1, O5 139.9, C6 153.2, H18 109.3
O5: C4 139.9, H19 97.1
C6: C4 153.2, O7 121.4, C8 150.5
O7: C6 121.4
C8: C6 150.5, C9 151.1, H20 108.9, H21 108.8
C9: C8 151.1, C10 139.4, C15 139.4
C10: C9 139.4, C11 138.8, H22 108.3
C11: C10 138.8, C12 139.7, H23 108.2
C12: C11 139.7, N13 139.5, C14 139.6
N13: C12 139.5, H24 100.6, H25 100.7
C14: C12 139.6, C15 138.8, H26 108.2
C15: C9 139.4, C14 138.8, H27 108.3

Double bonds: C2=O3, C6=O7
Aromatic bonds: C9:C10, C9:C15, C10:C11, C11:C12, C12:C14, C14:C15

C4 [C@H]: H18, O5, C6 anticlockwise seen from C2

SMILES: NC(=O)[C@H](O)C(=O)Cc1ccc(N)cc1

---

| atom | x (pm) | y (pm) | z (pm) |
| --- | --- | --- | --- |
| C1 | 95.5 | 129.5 | -65.7 |
| C2 | 104.5 | 141.4 | 67.2 |
| C3 | 116.5 | 32.3 | 167.3 |
| C4 | 224.8 | 44.0 | 277.7 |
| C5 | 124.1 | -17.2 | 377.4 |
| C6 | 11.3 | 26.3 | 281.5 |
| C7 | 95.5 | 1.4 | -143.9 |
| C8 | -42.1 | -34.1 | -195.7 |
| C9 | -150.1 | -42.8 | -107.7 |
| C10 | -276.6 | -77.1 | -153.7 |
| C11 | -297.2 | -102.6 | -289.1 |
| C12 | -190.6 | -93.6 | -377.6 |
| C13 | -63.8 | -59.7 | -330.9 |
| H14 | 83.2 | 219.9 | -124.3 |
| H15 | 100.4 | 241.7 | 109.1 |
| H16 | 123.3 | -65.6 | 119.9 |
| H17 | 319.6 | -6.8 | 261.2 |
| H18 | 243.9 | 148.9 | 300.7 |
| H19 | 122.6 | 21.6 | 478.9 |
| H20 | 133.2 | -125.7 | 380.8 |
| H21 | -74.2 | -39.7 | 268.1 |
| H22 | -24.1 | 126.5 | 305.5 |
| H23 | 133.1 | -80.6 | -82.8 |
| H24 | 163.5 | 10.9 | -228.8 |
| H25 | -134.7 | -21.5 | -2.8 |
| H26 | -359.2 | -83.5 | -84.3 |
| H27 | -395.7 | -128.7 | -325.1 |
| H28 | -205.7 | -112.8 | -482.8 |
| H29 | 18.9 | -52.8 | -400.3 |

Bonds of each atom but hydrogen, with their lengths:
C1: C2 133.7, C7 150.1, H14 108.4
C2: C1 133.7, C3 148.5, H15 108.8
C3: C2 148.5, C4 155.1, C6 155.4, H16 109.0
C4: C3 155.1, C5 154.4, H17 108.8, H18 109.1
C5: C4 154.4, C6 154.3, H19 108.7, H20 108.9
C6: C3 155.4, C5 154.3, H21 108.8, H22 108.9
C7: C1 150.1, C8 151.3, H23 109.0, H24 109.2
C8: C7 151.3, C9 139.6, C13 139.3
C9: C8 139.6, C10 138.9, H25 108.1
C10: C9 138.9, C11 139.3, H26 108.1
C11: C10 139.3, C12 138.8, H27 108.1
C12: C11 138.8, C13 139.3, H28 108.0
C13: C8 139.3, C12 139.3, H29 108.2

Double bond: C1=C2
Aromatic bonds: C8:C9, C8:C13, C9:C10, C10:C11, C11:C12, C12:C13

C1=C2 Z: C7 and C3 on the same side

SMILES: C(=C/C1CCC1)/Cc1ccccc1

---

| atom | x (pm) | y (pm) | z (pm) |
| --- | --- | --- | --- |
| C1 | -72.7 | -270.0 | 218.9 |
| C2 | -12.1 | -140.5 | 189.7 |
| C3 | 38.1 | -33.4 | 166.5 |
| C4 | 96.4 | 96.1 | 135.9 |
| S5 | -27.7 | 228.9 | 113.6 |
| S6 | -145.4 | 157.3 | -35.3 |
| C7 | -46.7 | 198.0 | -182.8 |
| O8 | 71.3 | 125.0 | -196.5 |
| C9 | 49.0 | -12.6 | -222.1 |
| H10 | -1.4 | -335.5 | 268.7 |
| H11 | -159.1 | -258.0 | 284.1 |
| H12 | -105.8 | -318.9 | 127.4 |
| H13 | 157.4 | 91.8 | 45.9 |
| H14 | 158.3 | 131.9 | 218.2 |
| H15 | -18.9 | 302.9 | -177.2 |
| H16 | -114.7 | 181.0 | -267.2 |
| H17 | 146.1 | -56.5 | -243.1 |
| H18 | 4.3 | -62.0 | -135.7 |
| H19 | -16.3 | -25.6 | -308.8 |

Bonds of each atom but hydrogen, with their lengths:
C1: C2 145.9, H10 108.9, H11 108.9, H12 108.9
C2: C1 145.9, C3 120.5
C3: C2 120.5, C4 145.3
C4: C3 145.3, S5 183.1, H13 108.8, H14 109.0
S5: C4 183.1, S6 202.9
S6: S5 202.9, C7 182.1
C7: S6 182.1, O8 139.4, H15 108.7, H16 109.7
O8: C7 139.4, C9 141.7
C9: O8 141.7, H17 108.6, H18 109.1, H19 109.3

Triple bond: C2#C3

SMILES: CC#CCSSCOC

---

| atom | x (pm) | y (pm) | z (pm) |
| --- | --- | --- | --- |
| C1 | 216.0 | -25.3 | -112.9 |
| C2 | 90.5 | -87.7 | -58.1 |
| O3 | 10.6 | 20.3 | -2.6 |
| S4 | -126.9 | -24.8 | 61.0 |
| C5 | -182.0 | 134.0 | 110.6 |
| O6 | -211.8 | -75.6 | -41.5 |
| O7 | -101.4 | -105.2 | 176.0 |
| H8 | 192.1 | 46.8 | -190.7 |
| H9 | 279.1 | -102.9 | -155.8 |
| H10 | 271.5 | 24.9 | -34.1 |
| H11 | 111.7 | -158.6 | 21.7 |
| H12 | 31.9 | -136.7 | -135.6 |
| H13 | -111.1 | 175.0 | 181.8 |
| H14 | -191.3 | 196.9 | 22.7 |
| H15 | -278.9 | 118.9 | 157.4 |

Bonds of each atom but hydrogen, with their lengths:
C1: C2 150.5, H8 108.7, H9 108.8, H10 108.7
C2: C1 150.5, O3 145.4, H11 108.8, H12 108.8
O3: C2 145.4, S4 158.1
S4: O3 158.1, C5 175.3, O6 142.5, O7 142.6
C5: S4 175.3, H13 108.5, H14 108.5, H15 108.7
O6: S4 142.5
O7: S4 142.6

Double bonds: S4=O6, S4=O7

SMILES: CCOS(C)(=O)=O

---

| atom | x (pm) | y (pm) | z (pm) |
| --- | --- | --- | --- |
| O1 | 236.3 | -45.6 | -3.9 |
| C2 | 121.6 | -37.5 | -41.1 |
| C3 | 59.8 | -125.4 | -144.3 |
| Si4 | -32.5 | -270.4 | -65.8 |
| N5 | 28.2 | 53.4 | 17.4 |
| C6 | 76.0 | 165.9 | 46.5 |
| O7 | 5.3 | 264.9 | 106.8 |
| C8 | -125.3 | 241.7 | 142.5 |
| F9 | -201.9 | 218.2 | 37.4 |
| F10 | -167.2 | 352.0 | 201.4 |
| F11 | -136.6 | 141.3 | 227.4 |
| H12 | 138.3 | -165.0 | -208.5 |
| H13 | -12.4 | -69.1 | -203.3 |
| H14 | -145.8 | -220.9 | 14.2 |
| H15 | 60.2 | -346.3 | 19.9 |
| H16 | -81.8 | -356.7 | -174.6 |
| H17 | 177.6 | 199.2 | 27.9 |

Bonds of each atom but hydrogen, with their lengths:
O1: C2 120.9
C2: O1 120.9, C3 149.0, N5 142.9
C3: C2 149.0, Si4 189.0, H12 108.9, H13 108.9
Si4: C3 189.0, H14 147.3, H15 147.3, H16 147.4
N5: C2 142.9, C6 125.6
C6: N5 125.6, O7 135.8, H17 108.5
O7: C6 135.8, C8 137.4
C8: O7 137.4, F9 132.2, F10 131.9, F11 132.0
F9: C8 132.2
F10: C8 131.9
F11: C8 132.0

Double bonds: O1=C2, N5=C6

N5=C6 E: C2 and O7 on opposite sides

SMILES: O=C(C[SiH3])/N=C/OC(F)(F)F

---

| atom | x (pm) | y (pm) | z (pm) |
| --- | --- | --- | --- |
| C1 | 48.8 | -170.8 | 103.4 |
| C2 | 85.4 | -46.4 | 23.7 |
| C3 | -35.5 | 43.1 | -0.5 |
| C4 | -131.6 | -12.9 | -104.6 |
| O5 | -113.0 | -116.6 | -162.7 |
| C6 | 3.8 | 183.5 | -41.2 |
| F7 | 72.6 | 184.4 | -155.8 |
| F8 | -104.2 | 260.9 | -59.2 |
| F9 | 79.5 | 242.8 | 51.5 |
| H10 | -24.2 | -231.4 | 50.3 |
| H11 | 7.3 | -143.7 | 200.6 |
| H12 | 136.9 | -232.3 | 120.9 |
| H13 | 160.8 | 10.9 | 77.5 |
| H14 | 128.0 | -74.6 | -72.5 |
| H15 | -93.0 | 55.7 | 91.9 |
| H16 | -221.7 | 47.5 | -123.6 |

Bonds of each atom but hydrogen, with their lengths:
C1: C2 152.2, H10 108.7, H11 109.1, H12 108.9
C2: C1 152.2, C3 152.4, H13 108.9, H14 108.9
C3: C2 152.4, C4 152.3, C6 151.4, H15 109.6
C4: C3 152.3, O5 120.3, H16 110.1
O5: C4 120.3
C6: C3 151.4, F7 133.7, F8 134.1, F9 133.6
F7: C6 133.7
F8: C6 134.1
F9: C6 133.6

Double bond: C4=O5

C3 [C@H]: H15, C4, C6 anticlockwise seen from C2

SMILES: CC[C@H](C=O)C(F)(F)F

---

| atom | x (pm) | y (pm) | z (pm) |
| --- | --- | --- | --- |
| C1 | 3.0 | 37.7 | -163.9 |
| C2 | 97.5 | 47.7 | -71.1 |
| C3 | 102.5 | -35.3 | 54.4 |
| O4 | -17.5 | -108.3 | 73.7 |
| C5 | -119.4 | -37.3 | 124.8 |
| C6 | -245.0 | -83.7 | 124.8 |
| C7 | -279.6 | -208.3 | 65.3 |
| N8 | -309.4 | -308.9 | 16.1 |
| C9 | 210.1 | 145.5 | -85.0 |
| F10 | 209.0 | 211.1 | -200.5 |
| F11 | 328.7 | 83.5 | -74.6 |
| F12 | 206.3 | 237.0 | 13.3 |
| H13 | 5.3 | 99.6 | -252.3 |
| H14 | -77.8 | -33.0 | -152.6 |
| H15 | 122.3 | 28.2 | 141.2 |
| H16 | 181.9 | -109.2 | 48.0 |
| H17 | -95.0 | 59.0 | 168.0 |
| H18 | -323.1 | -25.2 | 170.5 |

Bonds of each atom but hydrogen, with their lengths:
C1: C2 132.8, H13 107.9, H14 108.0
C2: C1 132.8, C3 150.5, C9 149.8
C3: C2 150.5, O4 141.8, H15 109.4, H16 108.7
O4: C3 141.8, C5 134.3
C5: O4 134.3, C6 133.9, H17 108.3
C6: C5 133.9, C7 142.3, H18 107.8
C7: C6 142.3, N8 115.9
N8: C7 115.9
C9: C2 149.8, F10 132.8, F11 134.2, F12 134.3
F10: C9 132.8
F11: C9 134.2
F12: C9 134.3

Double bonds: C1=C2, C5=C6
Triple bond: C7#N8

C5=C6 Z: O4 and C7 on the same side

SMILES: C=C(CO/C=C\C#N)C(F)(F)F

---

| atom | x (pm) | y (pm) | z (pm) |
| --- | --- | --- | --- |
| C1 | 239.8 | -19.9 | 116.6 |
| N2 | 125.7 | 25.8 | 39.1 |
| C3 | 158.3 | 129.8 | -49.0 |
| C4 | 72.0 | 208.8 | -115.5 |
| C5 | -71.4 | 212.8 | -102.2 |
| C6 | -162.8 | 159.4 | -15.7 |
| C7 | -290.2 | 211.4 | -53.6 |
| C8 | -267.9 | 291.9 | -160.3 |
| O9 | -135.8 | 294.5 | -191.4 |
| C10 | 51.5 | -84.6 | -22.1 |
| C11 | -18.1 | -171.4 | 78.9 |
| C12 | 48.2 | -296.1 | 130.7 |
| C13 | -66.6 | -306.3 | 34.4 |
| H14 | 206.2 | -86.0 | 195.8 |
| H15 | 289.2 | 65.7 | 162.0 |
| H16 | 312.7 | -74.1 | 54.6 |
| H17 | 264.4 | 148.5 | -62.3 |
| H18 | 113.9 | 281.4 | -183.6 |
| H19 | -140.2 | 93.4 | 66.1 |
| H20 | -385.5 | 191.2 | -7.9 |
| H21 | -332.0 | 351.4 | -222.6 |
| H22 | 119.5 | -147.2 | -81.9 |
| H23 | -21.7 | -42.0 | -90.3 |
| H24 | -81.3 | -118.2 | 148.9 |
| H25 | 146.9 | -318.9 | 93.0 |
| H26 | 30.9 | -324.2 | 233.4 |
| H27 | -161.6 | -341.0 | 71.7 |
| H28 | -44.2 | -335.7 | -67.1 |

Bonds of each atom but hydrogen, with their lengths:
C1: N2 145.3, H14 108.5, H15 108.8, H16 110.0
N2: C1 145.3, C3 140.1, C10 146.4
C3: N2 140.1, C4 134.6, H17 108.6
C4: C3 134.6, C5 144.1, H18 108.0
C5: C4 144.1, C6 136.7, O9 137.0
C6: C5 136.7, C7 142.7, H19 107.5
C7: C6 142.7, C8 135.5, H20 107.6
C8: C7 135.5, O9 135.7, H21 107.4
O9: C5 137.0, C8 135.7
C10: N2 146.4, C11 150.3, H22 110.1, H23 108.7
C11: C10 150.3, C12 150.4, C13 150.1, H24 108.3
C12: C11 150.4, C13 150.2, H25 108.1, H26 107.9
C13: C11 150.1, C12 150.2, H27 107.8, H28 108.0

Double bond: C3=C4
Aromatic bonds: C5:C6, C5:O9, C6:C7, C7:C8, C8:O9

C3=C4 Z: N2 and C5 on the same side

SMILES: CN(/C=C\c1ccco1)CC1CC1